Calculated conformers (gas phase, atoms numbered as in the SMILES, hydrogens last, machine-learned potential, ±0.1 kcal/mol)

**C=C/C=C(\CC#N)C(=O)NC(C)=O**

conformer	shape	ΔE (kcal/mol)
1	C1-C2-C3-C4 178°; C3-C4-C5-C6 75°; C3-C4-C8-O9 154°; C4-C8-N10-C11 175°; C8-N10-C11-C12 -3°	0.00
2	C1-C2-C3-C4 -179°; C3-C4-C5-C6 -160°; C3-C4-C8-O9 38°; C4-C8-N10-C11 23°; C8-N10-C11-C12 -175°	2.39
3	C1-C2-C3-C4 -49°; C3-C4-C5-C6 -125°; C3-C4-C8-O9 -144°; C4-C8-N10-C11 -175°; C8-N10-C11-C12 4°	3.95
4	C1-C2-C3-C4 -179°; C3-C4-C5-C6 -116°; C3-C4-C8-O9 -148°; C4-C8-N10-C11 38°; C8-N10-C11-C12 163°	4.11

**C=C/C=C(/CC#N)C(=O)OC(F)(F)F**

conformer	shape	ΔE (kcal/mol)
1	C1-C2-C3-C4 -180°; C3-C4-C5-C6 0°; C3-C4-C8-O9 -3°; C4-C8-O10-C11 180°; C8-O10-C11-F12 180°	0.00
2	C1-C2-C3-C4 180°; C3-C4-C5-C6 -1°; C3-C4-C8-O9 -180°; C4-C8-O10-C11 180°; C8-O10-C11-F12 61°	0.34
3	C1-C2-C3-C4 -179°; C3-C4-C5-C6 113°; C3-C4-C8-O9 -8°; C4-C8-O10-C11 178°; C8-O10-C11-F12 -179°	1.26
4	C1-C2-C3-C4 180°; C3-C4-C5-C6 108°; C3-C4-C8-O9 173°; C4-C8-O10-C11 179°; C8-O10-C11-F12 -179°	2.10

**C=C/C=C(\CC#N)C(=O)OC(F)(F)F**

conformer	shape	ΔE (kcal/mol)
1	C1-C2-C3-C4 -179°; C3-C4-C5-C6 -69°; C3-C4-C8-O9 -179°; C4-C8-O10-C11 180°; C8-O10-C11-F12 -180°	0.00
2	C1-C2-C3-C4 -180°; C3-C4-C5-C6 101°; C3-C4-C8-O9 1°; C4-C8-O10-C11 179°; C8-O10-C11-F12 62°	1.07